Bond lengths and angles (computed, isolated molecules, atoms numbered as in the SMILES, hydrogens last):

**O=C[C@@H](Cc1ccncc1)C(F)(F)F**

| bond | length (Å) |
| --- | --- |
| O1=C2 | 1.204 |
| C2-C3 | 1.523 |
| C3-C4 | 1.530 |
| C4-C5 | 1.505 |
| C5:C6 | 1.391 |
| C6:C7 | 1.391 |
| C7:N8 | 1.335 |
| N8:C9 | 1.335 |
| C9:C10 | 1.389 |
| C3-C11 | 1.515 |
| C11-F12 | 1.335 |
| C11-F13 | 1.336 |
| C11-F14 | 1.340 |
| C10:C5 | 1.393 |

| angle | value (degrees) |
| --- | --- |
| O1-C2-C3 | 123.0 |
| C2-C3-C4 | 112.8 |
| C2-C3-C11 | 109.0 |
| C4-C3-C11 | 111.7 |
| C3-C4-C5 | 111.5 |
| C4-C5-C6 | 122.3 |
| C4-C5-C10 | 120.4 |
| C6-C5-C10 | 117.3 |
| C5-C6-C7 | 119.0 |
| C6-C7-N8 | 124.0 |
| C7-N8-C9 | 116.6 |
| N8-C9-C10 | 123.7 |
| C9-C10-C5 | 119.3 |
| C3-C11-F12 | 111.5 |

**O=C[C@@H](Cc1ccncc1)C1CCC1**

| bond | length (Å) |
| --- | --- |
| O1=C2 | 1.208 |
| C2-C3 | 1.509 |
| C3-C4 | 1.529 |
| C4-C5 | 1.503 |
| C5:C6 | 1.393 |
| C6:C7 | 1.389 |
| C7:N8 | 1.336 |
| N8:C9 | 1.335 |
| C9:C10 | 1.390 |
| C3-C11 | 1.526 |
| C11-C12 | 1.545 |
| C12-C13 | 1.545 |
| C13-C14 | 1.543 |
| C10:C5 | 1.392 |
| C14-C11 | 1.548 |

| angle | value (degrees) |
| --- | --- |
| O1-C2-C3 | 124.5 |
| C2-C3-C4 | 112.6 |
| C2-C3-C11 | 107.4 |
| C4-C3-C11 | 111.6 |
| C3-C4-C5 | 112.5 |
| C4-C5-C6 | 120.8 |
| C4-C5-C10 | 122.2 |
| C6-C5-C10 | 117.0 |
| C5-C6-C7 | 119.5 |
| C6-C7-N8 | 123.8 |
| C7-N8-C9 | 116.5 |
| N8-C9-C10 | 124.1 |
| C9-C10-C5 | 119.2 |
| C3-C11-C12 | 118.5 |

**O=C[C@@H](Cl)CCCl**

| bond | length (Å) |
| --- | --- |
| O1=C2 | 1.204 |
| C2-C3 | 1.515 |
| C3-Cl4 | 1.793 |
| C3-C5 | 1.511 |
| C5-C6 | 1.513 |
| C6-Cl7 | 1.789 |

| angle | value (degrees) |
| --- | --- |
| O1-C2-C3 | 123.2 |
| C2-C3-Cl4 | 106.1 |
| C2-C3-C5 | 113.2 |
| Cl4-C3-C5 | 111.7 |
| C3-C5-C6 | 113.7 |
| C5-C6-Cl7 | 111.3 |